## Calculated bonds broken and formed (gas phase, 298.15 K, bond dissociation enthalpies in kJ/mol, ±2 kJ/mol)

Cln1cccc1 + [H][H] -> Cl + c1cc[nH]c1
Broken: Cl-N in Cln1cccc1 202, H-H in [H][H] 435
Formed: Cl-H in Cl 431, N-H in c1cc[nH]c1 398
ΔH = 637 - 829 = -192 kJ/mol

FC(F)n1cccc1 + F -> FF + FCn1cccc1
Broken: F-C in FC(F)n1cccc1 490, F-H in F 570
Formed: F-F in FF 160, C-H in FCn1cccc1 412
ΔH = 1060 - 572 = 488 kJ/mol

N#CCn1cccc1 + Cl -> N#CCn1cccc1Cl + [H][H]
Broken: C-H in N#CCn1cccc1 503, Cl-H in Cl 431
Formed: C-Cl in N#CCn1cccc1Cl 427, H-H in [H][H] 435
ΔH = 934 - 862 = 72 kJ/mol